Calculated dissociation curves of C=CBr and c1ccsc1 (thiophene), Br···C (isolated molecules, molecules kept rigid in the shapes that they have in contact, zero with the same shapes far apart, ±0.4 kJ/mol)

distance (Å): interaction energy (kJ/mol)
3.45: -7
3.65: -13
3.85: -14
4.05: -14
4.25: -12
4.55: -9
4.85: -7
5.35: -4
5.85: -3
6.85: -1
7.85: -1
9.85: 0